# Torsional profiles (computed, gas phase, the rest relaxed at each angle, atoms numbered as in the SMILES, hydrogens last, machine-learned potential, ±0.4 kJ/mol)

## c1ccc(C2=NOCC2)cc1

C3-C4-C5-N6 angle (degrees)	energy (kJ/mol)
0	0
30	3
60	13
90	19
120	13
150	3
180	0
210	3
240	13
270	19
300	13
330	3

## CN(C)/C=N/N

C1-N2-C4-N5 angle (degrees)	energy (kJ/mol)
0	3
30	6
60	23
90	25
120	7
150	0
180	4
210	0
240	7
270	25
300	23
330	6

## FC(F)[C@@H]1CC[C@@H]1C1CC1

C6-C7-C8-C9 angle (degrees)	energy (kJ/mol)
0	11
30	17
60	8
90	0
120	4
150	19
180	24
210	17
240	25
270	26
300	13
330	4

## NC(=O)C1=CC(=O)C=CC1=O

N1-C2-C4-C5 angle (degrees)	energy (kJ/mol)
0	47
30	32
60	27
90	26
120	18
150	4
180	0
210	4
240	18
270	26
300	27
330	32